## Calculated vibrations of CC(C)[C@H](CC[C@H]1NC[C@H]2CCNCC[C@H]2S1)N[C@@H]1CCCN1, C18H36N4S (isolated molecules, harmonic)

Vibrational wavenumbers, cm⁻¹: 16, 22, 32, 39, 47, 51, 66, 89, 92, 118, 148, 159, 181, 208, 220, 236, 240, 242, 259, 271, 284, 293, 320, 326, 357, 374, 382, 400, 407, 434, 455, 478, 500, 514, 542, 563, 605, 608, 633, 645, 689, 710, 753, 766, 776, 788, 798, 822, 828, 859, 883, 888, 893, 906, 911, 930, 932, 935, 940, 960, 976, 979, 989, 991, 1016, 1028, 1056, 1064, 1072, 1080, 1101, 1102, 1105, 1114, 1118, 1142, 1146, 1173, 1178, 1185, 1190, 1193, 1204, 1204, 1224, 1229, 1239, 1241, 1256, 1258, 1265, 1280, 1302, 1306, 1308, 1316, 1317, 1321, 1332, 1337, 1343, 1350, 1355, 1366, 1372, 1375, 1380, 1383, 1389, 1400, 1401, 1405, 1406, 1408, 1413, 1417, 1426, 1440, 1476, 1486, 1488, 1491, 1491, 1492, 1498, 1504, 1505, 1507, 1509, 1510, 1511, 1515, 1527, 1530, 1541, 2922, 2961, 2997, 3007, 3020, 3023, 3025, 3026, 3027, 3029, 3034, 3035, 3040, 3042, 3046, 3060, 3060, 3064, 3070, 3073, 3074, 3075, 3079, 3081, 3093, 3094, 3097, 3104, 3109, 3112, 3116, 3128, 3518, 3525, 3530, 3540
Zero-point energy: 1425 kJ/mol
Entropy at 298.15 K (vibrations below 60 cm^-1 counted as 60): 685.5 J/(mol K)
Rotational constants (GHz): 0.358, 0.124, 0.102